# Reaction enthalpies from bond strengths, computed (gas phase, 298.15 K, bond dissociation enthalpies in kJ/mol, ±1.9 kJ/mol)

COC(=O)C(C)=O + C → CCC(=O)C(=O)OC + [H][H]
Broken: C-H in COC(=O)C(C)=O 398, C-H in C 438
Formed: C-C in CCC(=O)C(=O)OC 349, H-H in [H][H] 435
ΔH = 836 - 784 = 52 kJ/mol